Computed conformers (isolated molecules, atoms numbered as in the SMILES, hydrogens last, ±0.4 kJ/mol):

C(=C/[C@H]1C[C@@H]2CCN[C@H]2CCN1)/Nc1nnsn1

| conformer | shape | energy above the lowest (kJ/mol) |
| --- | --- | --- |
| 1 | C1-C2-C3-C4 -95°; C2-C1-N13-C14 176°; C1-N13-C14-N15 179°; hydrogen bond N13-H···N12 2.01 Å | 0.0 |
| 2 | C1-C2-C3-C4 -74°; C2-C1-N13-C14 177°; C1-N13-C14-N15 176°; hydrogen bond N13-H···N12 2.15 Å | 3.4 |
| 3 | C1-C2-C3-C4 -96°; C2-C1-N13-C14 -180°; C1-N13-C14-N15 -4°; hydrogen bond N13-H···N12 2.01 Å | 3.9 |
| 4 | C1-C2-C3-C4 101°; C2-C1-N13-C14 179°; C1-N13-C14-N15 180° | 12.8 |
| 5 | C1-C2-C3-C4 109°; C2-C1-N13-C14 179°; C1-N13-C14-N15 179° | 14.2 |

C(=C/[C@H]1C[C@@H]2CCN[C@@H]2CCN1)/Nc1nnsn1

| conformer | shape | energy above the lowest (kJ/mol) |
| --- | --- | --- |
| 1 | C1-C2-C3-C4 -160°; C2-C1-N13-C14 176°; C1-N13-C14-N15 -175°; hydrogen bond N13-H···N12 1.99 Å | 0.0 |
| 2 | C1-C2-C3-C4 -92°; C2-C1-N13-C14 171°; C1-N13-C14-N15 -179°; hydrogen bond N13-H···N12 2.02 Å | 2.6 |
| 3 | C1-C2-C3-C4 -81°; C2-C1-N13-C14 178°; C1-N13-C14-N15 177°; hydrogen bond N13-H···N12 2.06 Å | 3.6 |
| 4 | C1-C2-C3-C4 -93°; C2-C1-N13-C14 174°; C1-N13-C14-N15 1°; hydrogen bond N13-H···N12 2.01 Å | 6.6 |

COCN[C@H]([SiH3])C(=O)O

| conformer | shape | energy above the lowest (kJ/mol) |
| --- | --- | --- |
| 1 | C1-O2-C3-N4 -80°; O2-C3-N4-C5 -54°; C3-N4-C5-Si6 -155°; N4-C5-C7-O8 30°; C5-C7-O9-H20 -176° | 0.0 |
| 2 | C1-O2-C3-N4 -174°; O2-C3-N4-C5 64°; C3-N4-C5-Si6 -149°; N4-C5-C7-O8 -166°; C5-C7-O9-H20 -2°; hydrogen bond O9-H···N4 1.95 Å | 6.8 |
| 3 | C1-O2-C3-N4 175°; O2-C3-N4-C5 -68°; C3-N4-C5-Si6 -147°; N4-C5-C7-O8 146°; C5-C7-O9-H20 -7°; hydrogen bond O9-H···O2 1.72 Å | 9.8 |
| 4 | C1-O2-C3-N4 -172°; O2-C3-N4-C5 66°; C3-N4-C5-Si6 41°; N4-C5-C7-O8 -149°; C5-C7-O9-H20 7°; hydrogen bond O9-H···O2 1.72 Å | 9.9 |

CC(C)(CO)c1ccc(/N=N/c2ccncc2)cn1

| conformer | shape | energy above the lowest (kJ/mol) |
| --- | --- | --- |
| 1 | C1-C2-C4-O5 176°; C2-C4-O5-H28 69°; C1-C2-C6-C7 -57°; C8-C9-N10-N11 -2°; N10-N11-C12-C13 -4°; hydrogen bond O5-H···N19 2.08 Å | 0.0 |
| 2 | C1-C2-C4-O5 -57°; C2-C4-O5-H28 -67°; C1-C2-C6-C7 -65°; C8-C9-N10-N11 -171°; N10-N11-C12-C13 -174°; hydrogen bond O5-H···N19 2.06 Å | 3.7 |
| 3 | C1-C2-C4-O5 -49°; C2-C4-O5-H28 -49°; C1-C2-C6-C7 -109°; C8-C9-N10-N11 -178°; N10-N11-C12-C13 4°; hydrogen bond O5-H···N19 1.98 Å | 4.1 |
| 4 | C1-C2-C4-O5 57°; C2-C4-O5-H28 168°; C1-C2-C6-C7 -4°; C8-C9-N10-N11 -3°; N10-N11-C12-C13 172° | 12.3 |
| 5 | C1-C2-C4-O5 60°; C2-C4-O5-H28 -76°; C1-C2-C6-C7 0°; C8-C9-N10-N11 177°; N10-N11-C12-C13 175° | 16.4 |